# Calculated reaction thermochemistry (gas phase, 298.15 K, ±0.6 kcal/mol)

| reaction | type | heat of reaction (kcal/mol) | Gibbs energy of reaction (kcal/mol) | log10 K |
| --- | --- | --- | --- | --- |
| O=CCS(=O)(=O)NCO + [H][H] (hydrogen) ⇌ O=S(=O)(CCO)NCO | reverse of the loss of hydrogen from the alcohol | -21.3 | -12.6 | 9.3 |
| O=S(=O)(CO)NCS + Cl (hydrogen chloride) ⇌ O=S(=O)(CCl)NCS + O (water) | reverse of the exchange of chlorine for hydroxyl | -0.8 | -1.6 | 1.2 |
| O=S(=O)(CF)NC(F)Cl + Cl (hydrogen chloride) ⇌ O=S(=O)(CF)NCF + ClCl (chlorine) | reverse of the chlorination of a saturated carbon | 27.1 | 26.6 | -19.5 |
| O=S(=O)(CO)NCC(O)Cl + Cl (hydrogen chloride) ⇌ O=S(=O)(CO)NCCO + ClCl (chlorine) | reverse of the chlorination of a saturated carbon | 34.1 | 33.9 | -24.9 |
| O=S(=O)(NCF)C(O)Cl + Cl (hydrogen chloride) ⇌ O=S(=O)(CO)NCF + ClCl (chlorine) | reverse of the chlorination of a saturated carbon | 28.2 | 27.1 | -19.9 |
| O=S(=O)(NCS)C(O)Cl + Cl (hydrogen chloride) ⇌ O=S(=O)(CO)NCS + ClCl (chlorine) | reverse of the chlorination of a saturated carbon | 27.4 | 26.7 | -19.6 |